Reaction energies, calculated (isolated molecules, 298.15 K, machine-learned potential, ±0.7 kcal/mol)

reaction                                            type                                 ΔH (kcal/mol)  ΔG (kcal/mol)
C=CC1C(=O)NC1CC + BrBr -> CCC1NC(=O)C1C(Br)CBr      addition of bromine to the C=C bond  -30.3          -18.3
O=NOC1CCCC(CO)C1 + ClCl -> O=NOC1CCCC(CO)C1Cl + Cl  chlorination of a saturated carbon   -30.9          -30.1